Relaxed molecules: calculated positions (Å); atoms in the order of the SMILES, hydrogens last

atom	x (Å)	y (Å)	z (Å)
C1	2.288	-3.371	2.078
C2	1.229	-2.614	1.419
C3	0.361	-1.969	0.878
C4	-0.693	-1.251	0.253
C5	-0.593	0.025	-0.140
O6	-1.708	0.548	-0.803
C7	-2.244	1.689	-0.297
C8	-3.331	2.196	-1.193
O9	-1.884	2.192	0.732
C10	0.592	0.900	-0.036
C11	1.917	0.409	-0.542
C12	1.174	1.465	-1.306
H13	3.267	-2.992	1.790
H14	2.199	-3.294	3.161
H15	2.237	-4.424	1.807
H16	-1.631	-1.764	0.090
H17	-4.069	1.413	-1.354
H18	-2.910	2.458	-2.161
H19	-3.795	3.064	-0.740
H20	0.603	1.553	0.825
H21	2.795	0.701	0.013
H22	1.949	-0.585	-0.960
H23	1.540	2.480	-1.278
H24	0.708	1.170	-2.235

Bonds of each atom but hydrogen, with their lengths:
C1: C2 1.459, H13 1.089, H14 1.089, H15 1.089
C2: C1 1.459, C3 1.209
C3: C2 1.209, C4 1.420
C4: C3 1.420, C5 1.339, H16 1.081
C5: C4 1.339, O6 1.399, C10 1.477
O6: C5 1.399, C7 1.358
C7: O6 1.358, C8 1.497, O9 1.201
C8: C7 1.497, H17 1.088, H18 1.088, H19 1.083
O9: C7 1.201
C10: C5 1.477, C11 1.501, C12 1.507, H20 1.081
C11: C10 1.501, C12 1.500, H21 1.079, H22 1.079
C12: C10 1.507, C11 1.500, H23 1.079, H24 1.080

Double bonds: C4=C5, C7=O9
Triple bond: C2#C3

SMILES: CC#C/C=C(/OC(C)=O)C1CC1

atom	x (Å)	y (Å)	z (Å)
C1	0.103	-1.348	1.520
N2	0.231	0.040	1.097
C3	0.376	0.968	2.206
C4	-0.579	0.477	0.055
C5	-0.831	-0.432	-1.114
C6	0.332	-0.418	-2.102
N7	1.515	-1.047	-1.512
N8	-0.995	1.696	0.115
O9	-1.659	2.067	-1.084
H10	-0.880	-1.564	1.953
H11	0.859	-1.537	2.278
H12	0.294	-2.019	0.690
H13	-0.565	1.110	2.749
H14	1.126	0.572	2.886
H15	0.693	1.937	1.834
H16	-1.003	-1.452	-0.779
H17	-1.729	-0.082	-1.616
H18	0.499	0.613	-2.429
H19	0.046	-0.999	-2.979
H20	2.276	-1.044	-2.178
H21	1.821	-0.505	-0.712
H22	-1.926	2.964	-0.878

Bonds of each atom but hydrogen, with their lengths:
C1: N2 1.457, H10 1.096, H11 1.087, H12 1.084
N2: C1 1.457, C3 1.453, C4 1.390
C3: N2 1.453, H13 1.096, H14 1.087, H15 1.085
C4: N2 1.390, C5 1.502, N8 1.289
C5: C4 1.502, C6 1.526, H16 1.087, H17 1.087
C6: C5 1.526, N7 1.464, H18 1.094, H19 1.090
N7: C6 1.464, H20 1.011, H21 1.014
N8: C4 1.289, O9 1.420
O9: N8 1.420, H22 0.958

Double bond: C4=N8

SMILES: CN(C)/C(CCN)=N/O

atom	x (Å)	y (Å)	z (Å)
C1	0.941	2.912	0.002
C2	0.424	1.602	0.593
C3	0.333	1.702	2.115
C4	1.325	0.468	0.204
C5	0.983	-0.670	-0.408
C6	-0.369	-1.059	-0.840
C7	-0.540	-1.991	-1.989
C8	-0.800	-2.511	-0.597
C9	-2.204	-2.712	-0.194
O10	-3.131	-2.079	-0.650
H11	1.947	3.123	0.370
H12	0.983	2.866	-1.084
H13	0.299	3.745	0.288
H14	-0.578	1.421	0.202
H15	1.322	1.867	2.547
H16	-0.306	2.535	2.409
H17	-0.074	0.787	2.545
H18	2.371	0.603	0.465
H19	1.763	-1.396	-0.616
H20	-1.174	-0.354	-0.697
H21	-1.416	-1.862	-2.606
H22	0.352	-2.349	-2.483
H23	-0.067	-3.165	-0.148
H24	-2.382	-3.484	0.573

Bonds of each atom but hydrogen, with their lengths:
C1: C2 1.527, H11 1.092, H12 1.088, H13 1.090
C2: C1 1.527, C3 1.528, C4 1.500, H14 1.091
C3: C2 1.528, H15 1.092, H16 1.090, H17 1.090
C4: C2 1.500, C5 1.337, H18 1.086
C5: C4 1.337, C6 1.472, H19 1.086
C6: C5 1.472, C7 1.489, C8 1.534, H20 1.080
C7: C6 1.489, C8 1.509, H21 1.079, H22 1.081
C8: C6 1.534, C7 1.509, C9 1.474, H23 1.080
C9: C8 1.474, O10 1.212, H24 1.103
O10: C9 1.212

Double bonds: C4=C5, C9=O10

SMILES: CC(C)/C=C\[C@H]1C[C@@H]1C=O

atom	x (Å)	y (Å)	z (Å)
C1	3.758	-1.873	3.213
C2	2.826	-1.404	2.133
C3	3.087	-1.685	0.791
C4	2.243	-1.230	-0.213
C5	1.106	-0.478	0.093
C6	0.205	0.009	-0.973
C7	0.708	0.418	-2.211
C8	-0.145	0.884	-3.204
C9	-1.514	0.960	-2.982
C10	-2.002	0.553	-1.752
O11	-3.385	0.588	-1.560
P12	-4.004	1.475	-0.413
O13	-3.584	1.204	0.955
O14	-5.540	1.280	-0.697
O15	-3.707	2.936	-0.927
C16	-1.173	0.072	-0.752
C17	0.838	-0.204	1.436
C18	1.687	-0.661	2.437
H19	4.624	-1.215	3.291
H20	4.127	-2.877	3.003
H21	3.262	-1.887	4.181
H22	3.954	-2.277	0.531
H23	2.455	-1.484	-1.242
H24	1.774	0.395	-2.386
H25	0.260	1.204	-4.154
H26	-2.197	1.326	-3.734
H27	-5.946	0.731	-0.021
H28	-3.545	3.536	-0.195
H29	-1.605	-0.250	0.185
H30	-0.030	0.384	1.699
H31	1.461	-0.432	3.470

Bonds of each atom but hydrogen, with their lengths:
C1: C2 1.502, H19 1.090, H20 1.090, H21 1.088
C2: C1 1.502, C3 1.396, C18 1.393
C3: C2 1.396, C4 1.388, H22 1.082
C4: C3 1.388, C5 1.397, H23 1.081
C5: C4 1.397, C6 1.478, C17 1.397
C6: C5 1.478, C7 1.397, C16 1.397
C7: C6 1.397, C8 1.390, H24 1.081
C8: C7 1.390, C9 1.389, H25 1.081
C9: C8 1.389, C10 1.384, H26 1.080
C10: C9 1.384, O11 1.397, C16 1.385
O11: C10 1.397, P12 1.577
P12: O11 1.577, O13 1.456, O14 1.574, O15 1.577
O13: P12 1.456
O14: P12 1.574, H27 0.961
O15: P12 1.577, H28 0.960
C16: C6 1.397, C10 1.385, H29 1.081
C17: C5 1.397, C18 1.390, H30 1.081
C18: C2 1.393, C17 1.390, H31 1.082

Double bond: P12=O13
Aromatic bonds: C2:C3, C2:C18, C3:C4, C4:C5, C5:C17, C6:C7, C6:C16, C7:C8, C8:C9, C9:C10, C10:C16, C17:C18

SMILES: Cc1ccc(-c2cccc(OP(=O)(O)O)c2)cc1